## Calculated deprotonation enthalpies (gas phase, 298.15 K, from a machine-learned potential, ±0.02 eV)

### O=C(CC(F)(F)F)OCS

ion formed,atom,deprotonation enthalpy (eV)
O=C(CC(F)(F)F)OC[S-],S,14.639
O=C([CH-]C(F)(F)F)OCS,C,14.951

### O=C(CC(F)(F)F)OC[N+](=O)[O-]

ion formed,atom,deprotonation enthalpy (eV)
O=C([CH-]C(F)(F)F)OC[N+](=O)[O-],C,14.602
O=C(CC(F)(F)F)O[CH-][N+](=O)[O-],C,14.810

### O=C(CC1CC1)OCBr

ion formed,atom,deprotonation enthalpy (eV)
O=C([CH-]C1CC1)OCBr,C,15.419

### O=C(CC1CC1)OCC(F)(F)F

ion formed,atom,deprotonation enthalpy (eV)
O=C([CH-]C1CC1)OCC(F)(F)F,C,15.600

### O=C(CC1CC1)OCCO

ion formed,atom,deprotonation enthalpy (eV)
O=C([CH-]C1CC1)OCCO,C,15.577
O=C(CC1CC1)OCC[O-],O,16.108

### O=C(CC1CC1)OCCc1ccccc1

ion formed,atom,deprotonation enthalpy (eV)
O=C([CH-]C1CC1)OCCc1ccccc1,C,15.883

### O=C(CC1CC1)OCCl

ion formed,atom,deprotonation enthalpy (eV)
O=C([CH-]C1CC1)OCCl,C,15.649

### O=C(CC1CC1)OCF

ion formed,atom,deprotonation enthalpy (eV)
O=C([CH-]C1CC1)OCF,C,15.634

### O=C(CC1CC1)OCc1ccccc1

ion formed,atom,deprotonation enthalpy (eV)
O=C([CH-]C1CC1)OCc1ccccc1,C,15.856

### O=C(CC1CO1)OCOC(F)(F)F

ion formed,atom,deprotonation enthalpy (eV)
O=C([CH-]C1CO1)OCOC(F)(F)F,C,15.083

### O=C(CCCO)OCC1CO1

ion formed,atom,deprotonation enthalpy (eV)
O=C([CH-]CCO)OCC1CO1,C,15.458

### O=C(CCF)OC[SiH3]

ion formed,atom,deprotonation enthalpy (eV)
O=C([CH-]CF)OC[SiH3],C,15.459